Acidities (calculated, isolated molecules, 298.15 K, ±0.02 eV)

**C=Cc1ccc2cc(N)oc2c1**

| ion formed | atom | deprotonation enthalpy (eV) |
| --- | --- | --- |
| C=Cc1ccc2cc([NH-])oc2c1 | N | 15.012 |

**NCC(=O)c1cccc(Cl)c1**

| ion formed | atom | deprotonation enthalpy (eV) |
| --- | --- | --- |
| N[CH-]C(=O)c1cccc(Cl)c1 | C | 15.291 |
| [NH-]CC(=O)c1cccc(Cl)c1 | N | 16.239 |

**C#CC(CBr)c1nnsn1**

| ion formed | atom | deprotonation enthalpy (eV) |
| --- | --- | --- |
| [C-]#CC(CBr)c1nnsn1 | C | 15.768 |

**NCC=CC(C=O)c1ccco1**

| ion formed | atom | deprotonation enthalpy (eV) |
| --- | --- | --- |
| NCC=C[C-](C=O)c1ccco1 | C | 14.614 |
| [NH-]CC=CC(C=O)c1ccco1 | N | 16.832 |

**CC(=O)NC(CO)CCCc1ccccc1**

| ion formed | atom | deprotonation enthalpy (eV) |
| --- | --- | --- |
| CC(=O)[N-]C(CO)CCCc1ccccc1 | N | 15.028 |
| CC(=O)NC(C[O-])CCCc1ccccc1 | O | 15.475 |
| [CH2-]C(=O)NC(CO)CCCc1ccccc1 | C | 15.840 |

**NC(=O)N1CCOC(CO)C1**

| ion formed | atom | deprotonation enthalpy (eV) |
| --- | --- | --- |
| [NH-]C(=O)N1CCOC(CO)C1 | N | 15.326 |
| NC(=O)N1CCOC(C[O-])C1 | O | 15.774 |

**CC(=O)N(C)CCN**

| ion formed | atom | deprotonation enthalpy (eV) |
| --- | --- | --- |
| [CH2-]C(=O)N(C)CCN | C | 16.138 |
| CC(=O)N(C)CC[NH-] | N | 16.730 |